## Bond dissociation enthalpies (calculated, isolated molecules, 298.15 K, ±2 kJ/mol)

### c1ncc2c3c(ccc2n1)COCC3

bond,radicals formed,bond dissociation enthalpy (kJ/mol)
C-H,[CH]1OCCc2c1ccc1ncncc21 + [H],338.1
C-H,[CH]1COCc2ccc3ncncc3c21 + [H],362.0
C-H,[CH]1Cc2c(ccc3ncncc23)CO1 + [H],405.0
C-H,[c]1ncnc2ccc3c(c12)CCOC3 + [H],436.8
C-H,[c]1ncc2c3c(ccc2n1)COCC3 + [H],455.3
C-H,[c]1cc2ncncc2c2c1COCC2 + [H],470.1
C-H,[c]1cc2c(c3cncnc13)CCOC2 + [H],482.5

### c1ncc2c3c(sc2n1)CCC3

bond,radicals formed,bond dissociation enthalpy (kJ/mol)
C-H,[CH]1CCc2c1sc1ncncc21 + [H],350.2
C-H,[CH]1CCc2sc3ncncc3c21 + [H],364.7
C-H,[CH]1Cc2sc3ncncc3c2C1 + [H],406.9
C-H,[c]1ncnc2sc3c(c12)CCC3 + [H],443.0
C-H,[c]1ncc2c3c(sc2n1)CCC3 + [H],458.1

### c1ncc2c[nH]cc2n1

bond,radicals formed,bond dissociation enthalpy (kJ/mol)
N-H,C1=c2cncnc2=C[N]1 + [H],352.9
C-H,[c]1ncnc2c[nH]cc12 + [H],434.5
C-H,[c]1ncc2c[nH]cc2n1 + [H],454.3
C-H,[c]1[nH]cc2ncncc12 + [H],499.4
C-H,[c]1[nH]cc2cncnc12 + [H],506.9

### c1ncc2c[nH]nc2n1

bond,radicals formed,bond dissociation enthalpy (kJ/mol)
N-H,C1=c2cncnc2=N[N]1 + [H],415.6
C-H,[c]1ncnc2n[nH]cc12 + [H],437.2
C-H,[c]1ncc2c[nH]nc2n1 + [H],455.2
C-H,[c]1[nH]nc2ncncc12 + [H],498.8

### c1ncc2cc3[nH]ccc3cc2n1

bond,radicals formed,bond dissociation enthalpy (kJ/mol)
N-H,C1=Cc2cc3ncncc3cc2[N]1 + [H],371.8
C-H,[c]1ncnc2cc3cc[nH]c3cc12 + [H],438.0
C-H,[c]1ncc2cc3[nH]ccc3cc2n1 + [H],453.9
C-H,[c]1c2cncnc2cc2cc[nH]c12 + [H],477.0
C-H,[c]1c2cc[nH]c2cc2cncnc12 + [H],484.6
C-H,[c]1cc2cc3ncncc3cc2[nH]1 + [H],498.3
C-H,[c]1c[nH]c2cc3cncnc3cc12 + [H],504.6

### c1ncc2cc[nH]c2n1

bond,radicals formed,bond dissociation enthalpy (kJ/mol)
N-H,C1=Cc2cncnc2[N]1 + [H],413.1
C-H,[c]1ncnc2[nH]ccc12 + [H],444.7
C-H,[c]1ncc2cc[nH]c2n1 + [H],457.3
C-H,[c]1cc2cncnc2[nH]1 + [H],499.7
C-H,[c]1c[nH]c2ncncc12 + [H],500.7

### c1ncc2cn[nH]c2n1

bond,radicals formed,bond dissociation enthalpy (kJ/mol)
C-H,[c]1ncnc2[nH]ncc12 + [H],444.7
N-H,C1=N[N]c2ncncc21 + [H],446.3
C-H,[c]1ncc2cn[nH]c2n1 + [H],458.1
C-H,[c]1n[nH]c2ncncc12 + [H],488.6